# Calculated length of the C-Si bond by substituent (isolated molecules)

| substituent | molecule | length of the C-Si bond (Å) |
| --- | --- | --- |
| nitro | C[SiH2][N+](=O)[O-] | 1.841 |
| fluoro | C[SiH2]F | 1.847 |
| methoxy | CO[SiH2]C | 1.848 |
| cyano | C[SiH2]C#N | 1.852 |
| methoxycarbonyl | COC(=O)[SiH2]C | 1.853 |
| difluoromethyl | C[SiH2]C(F)F | 1.855 |
| cyanomethyl | C[SiH2]CC#N | 1.856 |
| hydroxy | C[SiH2]O | 1.856 |
| amino | C[SiH2]N | 1.857 |
| methylthio | C[SiH2]SC | 1.858 |
| fluoromethyl | C[SiH2]CF | 1.859 |
| hydroxymethyl | C[SiH2]CO | 1.861 |
| 2-furyl | C[SiH2]c1ccco1 | 1.861 |
| 2-thienyl | C[SiH2]c1cccs1 | 1.862 |
| allyl | C=CC[SiH2]C | 1.862 |
| 4-nitrophenyl | C[SiH2]c1ccc([N+](=O)[O-])cc1 | 1.863 |
| 4-cyanophenyl | C[SiH2]c1ccc(C#N)cc1 | 1.863 |
| 4-methylphenyl | C[SiH2]c1ccc(C)cc1 | 1.865 |
| 4-methoxyphenyl | COc1ccc([SiH2]C)cc1 | 1.866 |
| isopropyl | C[SiH2]C(C)C | 1.867 |